Calculated geometry (gas phase, Å, at the energy minimum)

**FC(F)[C@H]1CC[C@@H]2NC[C@@H]2N1, C7H12F2N2**

23
C7H12F2N2
C 0.6253 -1.2232 -0.4975
F -0.4795 3.4286 -0.8209
H -1.7100 1.7004 0.6208
C 1.5473 -1.4636 0.7247
H -0.7782 2.0938 -2.2745
H 0.7653 -2.0361 -1.2070
H -1.9831 0.5255 -0.6707
C -0.0798 2.3020 -1.4652
H 1.7387 -0.5403 1.2799
H 2.4847 -1.9912 0.5610
N 0.5431 0.0152 -1.2311
H -0.4422 0.0208 1.9133
C -1.1212 -0.3180 1.1257
N 0.4556 -2.2946 1.2900
H 1.4228 0.2307 -1.6802
F 1.1360 2.5747 -2.0195
H -1.3233 -2.1908 0.0496
C 0.0498 1.1612 -0.4878
C -1.2983 0.8204 0.1288
H 0.7317 1.5022 0.3063
C -0.5327 -1.5620 0.4590
H 0.3153 -2.1901 2.2874
H -2.0673 -0.5653 1.6076

Rotational constants (GHz): 2.388, 0.681, 0.583

**N[C@H](F)C(=O)OCc1ccccc1, C9H10FNO2**

23
C9H10FNO2
C 2.6863 1.3915 1.0852
C 1.3788 0.6416 1.3010
O 1.3166 -0.4308 1.8431
C -1.3692 -2.2097 -1.2491
C -0.9653 0.7653 1.0656
C -1.0077 -1.4342 -0.1538
C -2.4599 -0.3074 -2.2438
H -1.0865 -3.2522 -1.2849
C -2.0947 -1.6481 -2.2949
H 3.7100 -0.2567 1.5834
H -2.3769 -2.2536 -3.1445
O 0.3451 1.3517 0.8555
F 2.8419 2.1767 2.2493
H -3.0280 0.1318 -3.0513
H -1.6254 1.6215 1.1687
N 3.7213 0.4739 0.8860
H 2.6121 2.0991 0.2649
C -2.0952 0.4685 -1.1497
H -0.4387 -1.8640 0.6589
C -1.3672 -0.0874 -0.0992
H -2.3799 1.5119 -1.1077
H 4.6255 0.9142 0.8264
H -0.9428 0.1962 1.9911

Rotational constants (GHz): 1.901, 0.384, 0.361

**O=C(O)[C@H]1CN[C@]2(COC3CCCC3)CCCC[C@H]12, C15H25NO3**

44
C15H25NO3
O -1.2893 -0.2758 0.6301
H 0.0110 -0.0362 2.2175
C 3.4425 0.0770 0.6031
H -3.4258 1.0896 0.4685
H -4.4928 -0.0078 1.3512
C 1.0637 -1.0545 -0.9358
H 2.0870 -1.1141 -1.3217
H 0.7459 -2.0821 -0.7348
O 2.7781 3.4160 1.2796
H 4.1861 0.2967 1.3675
H 3.0890 1.4111 -1.0631
C -0.0842 -0.6031 1.2849
H 0.8116 2.8626 -1.1089
C 1.1084 -0.2851 0.3972
H -2.3198 -0.3091 2.4174
H 0.2905 -0.9935 -2.9411
H 1.6196 1.0614 -2.6341
H 2.4504 -1.6183 1.2267
H -3.5372 -2.3687 1.9652
C -3.6274 0.0430 0.6887
N 2.2973 -0.6178 1.1935
C -3.3311 -2.2262 -0.2000
H -4.9017 -0.8267 -0.8617
C -2.7742 -2.1070 1.2296
H -0.5560 1.8611 -0.6468
C 1.3091 1.2225 0.1823
C 0.4904 1.8300 -0.9536
H -0.0562 -1.6718 1.5369
H -0.8564 -0.4605 -1.7155
C -3.8546 -0.8149 -0.5654
C 2.8258 1.3595 -0.0057
H -1.9142 -2.7497 1.4100
C 3.3800 2.6107 0.6201
H 3.9392 -0.4988 -0.1832
C 0.1897 -0.4211 -2.0169
C -2.4490 -0.6231 1.3766
H -3.2862 -0.4083 -1.4001
H -2.5429 -2.5252 -0.8893
O 4.6988 2.7447 0.3475
H -4.1130 -2.9811 -0.2578
H 1.0542 1.7254 1.1164
H 4.9837 3.5567 0.7848
H -0.0359 1.4832 -3.0124
C 0.5958 1.0293 -2.2475

Rotational constants (GHz): 0.804, 0.204, 0.202

**CC(=O)NCOC(=N)Cc1ccc(C#N)cc1, C12H13N3O2**

30
C12H13N3O2
C -1.4137 -2.3342 -1.4340
C -2.3202 -2.2353 -0.3789
H -0.1302 1.1362 -2.3336
H -1.3268 1.5467 2.5853
C -0.1491 -0.7179 2.3485
H 3.0598 1.8236 0.9388
C -1.8979 -1.7228 0.8403
H 1.1075 2.0092 -3.2335
C 0.5721 1.9691 -2.2897
C 0.2944 0.7065 2.1401
O 1.5670 0.7362 1.7079
C 1.5553 1.6943 -1.1828
H -3.3429 -2.5536 -0.5184
O 2.4915 0.9293 -1.3123
H -2.6036 -1.6429 1.6564
C 0.3263 -1.4318 -0.0329
N 1.3133 2.3572 -0.0065
C -1.8468 -2.8426 -2.7036
H 0.6819 -1.2842 2.7679
C -0.5782 -1.3150 1.0266
H 1.8871 2.7665 1.9259
N -2.1990 -3.2445 -3.7311
H 0.6133 -2.0120 -2.0767
C 2.0169 1.9935 1.1755
H 0.4171 2.7936 0.1248
H 0.0154 2.8909 -2.1386
N -0.3956 1.7678 2.2503
H -0.9780 -0.7418 3.0532
C -0.0874 -1.9325 -1.2579
H 1.3503 -1.1095 0.0890

Rotational constants (GHz): 0.695, 0.333, 0.255